Conformers (computed, isolated molecules, atoms numbered as in the SMILES, hydrogens last, machine-learned potential, ±0.004 eV):

CC(=O)/C(=N/c1cnno1)c1cncc(Cl)c1

conformer	shape	energy above the lowest (eV)
1	C1-C2-C4-N5 2°; C4-N5-C6-C7 153°; C2-C4-C11-C12 127°	0.000
2	C1-C2-C4-N5 2°; C4-N5-C6-C7 -62°; C2-C4-C11-C12 -51°	0.008
3	C1-C2-C4-N5 1°; C4-N5-C6-C7 -147°; C2-C4-C11-C12 50°	0.014

CC(=O)/C(=N\c1cnno1)c1cncc(Cl)c1

conformer	shape	energy above the lowest (eV)
1	C1-C2-C4-N5 -92°; C4-N5-C6-C7 -172°; C2-C4-C11-C12 7°	0.000
2	C1-C2-C4-N5 -88°; C4-N5-C6-C7 -177°; C2-C4-C11-C12 -162°	0.016
3	C1-C2-C4-N5 -76°; C4-N5-C6-C7 -49°; C2-C4-C11-C12 -163°	0.026

COP(=O)(OC)OCC(=O)OCSC

conformer	shape	energy above the lowest (eV)
1	C1-O2-P3-O4 56°; O2-P3-O5-C6 -153°; O2-P3-O7-C8 134°; P3-O7-C8-C9 76°; O7-C8-C9-O10 -2°	0.000
2	C1-O2-P3-O4 -56°; O2-P3-O5-C6 150°; O2-P3-O7-C8 -136°; P3-O7-C8-C9 -78°; O7-C8-C9-O10 5°	0.002
3	C1-O2-P3-O4 46°; O2-P3-O5-C6 -72°; O2-P3-O7-C8 134°; P3-O7-C8-C9 81°; O7-C8-C9-O10 163°	0.011
4	C1-O2-P3-O4 -52°; O2-P3-O5-C6 -54°; O2-P3-O7-C8 -158°; P3-O7-C8-C9 -98°; O7-C8-C9-O10 1°	0.038
5	C1-O2-P3-O4 -30°; O2-P3-O5-C6 71°; O2-P3-O7-C8 49°; P3-O7-C8-C9 -104°; O7-C8-C9-O10 -174°	0.062

O=C(C[C@H]1CN[C@H]2CCC[C@H]12)c1ccnc2ccccc12

conformer	shape	energy above the lowest (eV)
1	O1-C2-C3-C4 -81°; C2-C3-C4-C5 173°; O1-C2-C12-C13 -145°	0.000
2	O1-C2-C3-C4 -27°; C2-C3-C4-C5 175°; O1-C2-C12-C13 -147°	0.005
3	O1-C2-C3-C4 6°; C2-C3-C4-C5 66°; O1-C2-C12-C13 -137°	0.007
4	O1-C2-C3-C4 -114°; C2-C3-C4-C5 59°; O1-C2-C12-C13 -139°	0.010
5	O1-C2-C3-C4 -24°; C2-C3-C4-C5 176°; O1-C2-C12-C13 -147°	0.038